**Conformers, calculated (gas phase, atoms numbered as in the SMILES, hydrogens last, ±0.4 kJ/mol)**

**C[S@](=O)C[C@](O)(C#N)CO**

| conformer | shape | energy above the lowest (kJ/mol) |
| --- | --- | --- |
| 1 | C1-S2-C4-C5 85°; S2-C4-C5-O6 55°; C4-C5-O6-H16 -49°; C4-C5-C9-O10 -62°; C5-C9-O10-H19 -57°; hydrogen bond O6-H···O3 1.76 Å | 0.00 |
| 2 | C1-S2-C4-C5 64°; S2-C4-C5-O6 -69°; C4-C5-O6-H16 109°; C4-C5-C9-O10 -84°; C5-C9-O10-H19 80°; hydrogen bond O6-H···O10 2.00 Å; hydrogen bond O10-H···O3 1.74 Å | 1.52 |
| 3 | C1-S2-C4-C5 -174°; S2-C4-C5-O6 -165°; C4-C5-O6-H16 83°; C4-C5-C9-O10 -58°; C5-C9-O10-H19 87°; hydrogen bond O10-H···O3 1.94 Å | 2.68 |
| 4 | C1-S2-C4-C5 86°; S2-C4-C5-O6 59°; C4-C5-O6-H16 -52°; C4-C5-C9-O10 61°; C5-C9-O10-H19 77°; hydrogen bond O6-H···O3 1.82 Å | 3.77 |
| 5 | C1-S2-C4-C5 89°; S2-C4-C5-O6 58°; C4-C5-O6-H16 -55°; C4-C5-C9-O10 -177°; C5-C9-O10-H19 51°; hydrogen bond O6-H···O3 1.81 Å | 7.13 |

**C[S@](=O)C[C@@](O)(C#N)CO**

| conformer | shape | energy above the lowest (kJ/mol) |
| --- | --- | --- |
| 1 | C1-S2-C4-C5 163°; S2-C4-C5-O6 -64°; C4-C5-O6-H16 42°; C4-C5-C9-O10 61°; C5-C9-O10-H19 58°; hydrogen bond O6-H···O3 1.81 Å | 0.00 |
| 2 | C1-S2-C4-C5 163°; S2-C4-C5-O6 -68°; C4-C5-O6-H16 45°; C4-C5-C9-O10 -61°; C5-C9-O10-H19 -75°; hydrogen bond O6-H···O3 1.87 Å | 3.00 |
| 3 | C1-S2-C4-C5 56°; S2-C4-C5-O6 161°; C4-C5-O6-H16 -83°; C4-C5-C9-O10 56°; C5-C9-O10-H19 -88°; hydrogen bond O10-H···O3 1.91 Å | 6.72 |

**C[S@](=O)C[C@](O)(C#N)OC(F)(F)F**

| conformer | shape | energy above the lowest (kJ/mol) |
| --- | --- | --- |
| 1 | C1-S2-C4-C5 163°; S2-C4-C5-O6 -64°; C4-C5-O6-H19 41°; C4-C5-O9-C10 -166°; C5-O9-C10-F11 -162°; hydrogen bond O6-H···O3 1.79 Å | 0.00 |
| 2 | C1-S2-C4-C5 84°; S2-C4-C5-O6 53°; C4-C5-O6-H19 -45°; C4-C5-O9-C10 -166°; C5-O9-C10-F11 -41°; hydrogen bond O6-H···O3 1.72 Å | 10.79 |
| 3 | C1-S2-C4-C5 163°; S2-C4-C5-O6 -66°; C4-C5-O6-H19 43°; C4-C5-O9-C10 84°; C5-O9-C10-F11 75°; hydrogen bond O6-H···O3 1.80 Å | 11.08 |
| 4 | C1-S2-C4-C5 58°; S2-C4-C5-O6 36°; C4-C5-O6-H19 -2°; C4-C5-O9-C10 -92°; C5-O9-C10-F11 45°; hydrogen bond O6-H···O3 1.71 Å | 12.13 |
| 5 | C1-S2-C4-C5 163°; S2-C4-C5-O6 -46°; C4-C5-O6-H19 23°; C4-C5-O9-C10 -55°; C5-O9-C10-F11 -43°; hydrogen bond O6-H···O3 1.76 Å | 21.43 |

**C[S@](=O)C[C@@](O)(C#N)OC(F)(F)F**

| conformer | shape | energy above the lowest (kJ/mol) |
| --- | --- | --- |
| 1 | C1-S2-C4-C5 81°; S2-C4-C5-O6 54°; C4-C5-O6-H19 -44°; C4-C5-O9-C10 167°; C5-O9-C10-F11 -78°; hydrogen bond O6-H···O3 1.74 Å | 0.00 |
| 2 | C1-S2-C4-C5 79°; S2-C4-C5-O6 54°; C4-C5-O6-H19 -43°; C4-C5-O9-C10 -162°; C5-O9-C10-F11 86°; hydrogen bond O6-H···O3 1.74 Å | 4.61 |
| 3 | C1-S2-C4-C5 163°; S2-C4-C5-O6 -63°; C4-C5-O6-H19 39°; C4-C5-O9-C10 166°; C5-O9-C10-F11 161°; hydrogen bond O6-H···O3 1.78 Å | 7.50 |
| 4 | C1-S2-C4-C5 77°; S2-C4-C5-O6 54°; C4-C5-O6-H19 -43°; C4-C5-O9-C10 -85°; C5-O9-C10-F11 46°; hydrogen bond O6-H···O3 1.74 Å | 10.40 |
| 5 | C1-S2-C4-C5 167°; S2-C4-C5-O6 -63°; C4-C5-O6-H19 35°; C4-C5-O9-C10 47°; C5-O9-C10-F11 -78°; hydrogen bond O6-H···O3 1.81 Å | 13.83 |

**C[S@](=O)C[C@@](O)(C#N)S(C)(=O)=O**

| conformer | shape | energy above the lowest (kJ/mol) |
| --- | --- | --- |
| 1 | C1-S2-C4-C5 162°; S2-C4-C5-O6 -65°; C4-C5-O6-H18 41°; C4-C5-S9-C10 174°; hydrogen bond O6-H···O3 1.80 Å | 0.00 |
| 2 | C1-S2-C4-C5 91°; S2-C4-C5-O6 42°; C4-C5-O6-H18 -40°; C4-C5-S9-C10 -167°; hydrogen bond O6-H···O3 1.72 Å | 7.91 |
| 3 | C1-S2-C4-C5 164°; S2-C4-C5-O6 -65°; C4-C5-O6-H18 42°; C4-C5-S9-C10 80°; hydrogen bond O6-H···O3 1.80 Å | 15.44 |
| 4 | C1-S2-C4-C5 -101°; S2-C4-C5-O6 -63°; C4-C5-O6-H18 -64°; C4-C5-S9-C10 -173° | 23.04 |

**C[S@](=O)C[C@](O)(C#N)[S@](C)=O**

| conformer | shape | energy above the lowest (kJ/mol) |
| --- | --- | --- |
| 1 | C1-S2-C4-C5 165°; S2-C4-C5-O6 -60°; C4-C5-O6-H17 34°; C4-C5-S9-C10 168°; hydrogen bond O6-H···O3 1.79 Å | 0.00 |
| 2 | C1-S2-C4-C5 84°; S2-C4-C5-O6 59°; C4-C5-O6-H17 -49°; C4-C5-S9-C10 174°; hydrogen bond O6-H···O3 1.78 Å | 0.85 |
| 3 | C1-S2-C4-C5 -177°; S2-C4-C5-O6 -177°; C4-C5-O6-H17 157°; C4-C5-S9-C10 -47°; hydrogen bond O6-H···O11 1.87 Å | 7.77 |